## Effects of one substituent, calculated (isolated molecules, 298.15 K, from a machine-learned potential, ±0.02 eV)

### Bond dissociation enthalpy

| substituent | molecule | product | bond dissociation enthalpy (eV) |
| --- | --- | --- | --- |
| methylsulfonyl | CC(CC#N)CS(C)(=O)=O | C[C](CC#N)CS(C)(=O)=O + [H] | 4.168 |
| benzyl | CC(CC#N)CCc1ccccc1 | C[C](CC#N)CCc1ccccc1 + [H] | 4.197 |
| chloro | CC(CCl)CC#N | C[C](CCl)CC#N + [H] | 4.212 |
| acetoxy | CC(=O)OCC(C)CC#N | C[C](CC#N)COC(C)=O + [H] | 4.239 |
| trifluoromethyl | CC(CC#N)CC(F)(F)F | C[C](CC#N)CC(F)(F)F + [H] | 4.241 |
| dimethylamino | CC(CC#N)CN(C)C | C[C](CC#N)CN(C)C + [H] | 4.243 |
| carbamoyl | CC(CC#N)CC(N)=O | C[C](CC#N)CC(N)=O + [H] | 4.246 |
| hydroxymethyl | CC(CC#N)CCO | C[C](CC#N)CCO + [H] | 4.247 |
| H | CC(C)CC#N | C[C](C)CC#N + [H] | 4.249 |
| acetamido | CC(=O)NCC(C)CC#N | C[C](CC#N)CNC(C)=O + [H] | 4.259 |
| phenyl | CC(CC#N)Cc1ccccc1 | C[C](CC#N)Cc1ccccc1 + [H] | 4.275 |
| formyl | CC(CC#N)CC=O | C[C](CC#N)CC=O + [H] | 4.289 |

### Proton affinity

| substituent | molecule | product | proton affinity (eV) |
| --- | --- | --- | --- |
| nitro | O=C(OC[N+](=O)[O-])c1cccc(Cl)c1 | O=[N+]([O-])COC(=[OH+])c1cccc(Cl)c1 | 8.250 |
| trifluoromethyl | O=C(OCC(F)(F)F)c1cccc(Cl)c1 | [OH+]=C(OCC(F)(F)F)c1cccc(Cl)c1 | 8.295 |
| bromo | O=C(OCBr)c1cccc(Cl)c1 | [OH+]=C(OCBr)c1cccc(Cl)c1 | 8.414 |
| chloro | O=C(OCCl)c1cccc(Cl)c1 | [OH+]=C(OCCl)c1cccc(Cl)c1 | 8.456 |
| mercapto | O=C(OCS)c1cccc(Cl)c1 | [OH+]=C(OCS)c1cccc(Cl)c1 | 8.556 |
| H | COC(=O)c1cccc(Cl)c1 | COC(=[OH+])c1cccc(Cl)c1 | 8.618 |
| ethynyl | C#CCOC(=O)c1cccc(Cl)c1 | C#CCOC(=[OH+])c1cccc(Cl)c1 | 8.643 |
| hydroxy | O=C(OCO)c1cccc(Cl)c1 | OCOC(=[OH+])c1cccc(Cl)c1 | 8.648 |
| carbamoyl | NC(=O)COC(=O)c1cccc(Cl)c1 | NC(=O)COC(=[OH+])c1cccc(Cl)c1 | 8.749 |
| cyclopropyl | O=C(OCC1CC1)c1cccc(Cl)c1 | [OH+]=C(OCC1CC1)c1cccc(Cl)c1 | 8.788 |
| methylthio | CSCOC(=O)c1cccc(Cl)c1 | CSCOC(=[OH+])c1cccc(Cl)c1 | 8.831 |
| benzyl | O=C(OCCc1ccccc1)c1cccc(Cl)c1 | [OH+]=C(OCCc1ccccc1)c1cccc(Cl)c1 | 8.893 |